## Geometry, calculated (isolated molecules, Å, at the energy minimum)

### O=C(O[C@H]1CC[C@H]2C[C@@H](S)C[C@H]21)c1csnn1, C11H14N2O2S2

31
O=C(O[C@H]1CC[C@H]2C[C@@H](S)C[C@H]21)c1csnn1 C11H14N2O2S2
H 1.96 0.16 -0.56
H 1.51 -0.02 -2.86
H -0.82 -1.44 -3.26
C 0.35 -1.22 -0.13
H 0.67 1.87 0.50
H 1.04 2.60 -1.82
H 1.14 -1.96 -0.05
C -0.74 -1.69 -1.08
C -0.01 -0.64 3.47
N -1.75 -0.48 4.83
N -1.37 -0.66 3.63
C 0.17 1.35 -0.30
H 1.75 -0.36 4.74
S -0.43 -0.25 5.87
H -1.36 0.86 -2.49
C 0.89 0.07 -0.75
S -1.03 3.61 -1.49
H -2.14 2.92 -1.17
O -0.23 -1.04 1.18
H -0.84 1.11 0.04
H 0.64 -2.21 -2.65
H -1.03 -2.73 -0.91
C 0.68 -0.42 4.63
H -0.18 1.48 -3.65
O 1.85 -0.79 2.02
C 0.65 -0.83 2.16
C 0.06 2.17 -1.58
C 0.59 -0.07 -2.28
C -0.30 1.12 -2.63
H -1.62 -1.06 -0.95
C -0.10 -1.44 -2.44

Rotational constants (GHz): 0.657, 0.196, 0.169

### O=C(O[C@H]1CC[C@@H]2C[C@H](S)C[C@@H]21)c1csnn1, C11H14N2O2S2

31
O=C(O[C@H]1CC[C@@H]2C[C@H](S)C[C@@H]21)c1csnn1 C11H14N2O2S2
C -1.64 -0.57 0.01
N 3.15 -2.15 -1.85
H -1.27 1.69 -1.56
C -0.41 0.18 0.60
S -3.52 2.01 2.50
H -0.19 0.87 -2.70
H -0.35 1.52 2.34
H -2.46 -0.43 -2.02
H -2.82 2.35 3.59
H 0.89 1.65 -0.39
C -2.86 0.16 0.57
O 2.72 0.41 0.63
C -2.36 0.77 1.88
H -0.95 -1.33 -1.90
C 4.67 -1.51 -0.25
H 0.23 -0.48 1.19
C 0.37 0.71 -0.60
H -1.12 2.21 0.91
C -1.49 -0.47 -1.52
H -1.66 -1.61 0.33
H -3.73 -0.49 0.71
C -0.98 1.29 1.49
H -3.16 0.97 -0.10
H 5.09 -0.96 0.57
C 3.43 -1.31 -0.81
H -2.26 -0.02 2.63
N 4.09 -2.97 -2.13
S 5.42 -2.74 -1.09
C -0.66 0.79 -1.72
O 1.36 -0.25 -1.04
C 2.47 -0.29 -0.32

Rotational constants (GHz): 1.156, 0.150, 0.141

### COc1ccc(/C(CCCl)=N/O)cc1, C10H12ClNO2

26
COc1ccc(/C(CCCl)=N/O)cc1 C10H12ClNO2
H 1.02 2.38 2.62
C -0.41 -1.53 0.86
C -2.49 -1.71 -3.43
N 1.38 -0.24 2.58
H 2.43 -0.13 4.10
C -0.26 0.39 -0.57
C 0.04 -0.22 0.64
C 0.84 0.49 1.67
H 2.39 1.93 -0.08
C -1.44 -1.57 -1.32
H -3.08 -2.44 -3.97
H 0.20 2.44 1.06
C 1.02 1.98 1.61
H -3.08 -0.80 -3.28
C -1.00 -0.28 -1.56
C 2.34 2.32 0.93
C -1.14 -2.19 -0.10
O -2.17 -2.31 -2.19
Cl 2.54 4.09 0.82
O 2.12 0.53 3.48
H 0.07 1.39 -0.78
H -1.51 -3.20 0.07
H -1.59 -1.47 -4.00
H -1.21 0.22 -2.49
H 3.18 1.94 1.51
H -0.19 -2.01 1.80

Rotational constants (GHz): 1.067, 0.271, 0.219

### COc1ccc(/C(CCCl)=N\O)cc1, C10H12ClNO2

26
COc1ccc(/C(CCCl)=N\O)cc1 C10H12ClNO2
C -1.64 0.72 0.38
H -1.50 -1.41 0.15
O -0.06 -2.78 1.75
H 3.10 -1.16 -0.53
O -1.50 3.13 0.67
H -3.37 2.61 1.42
C -0.95 -0.49 0.29
H 1.43 -0.44 -2.22
C 1.19 -1.80 0.18
C 2.30 -1.85 -0.83
C 1.14 0.68 0.51
H 2.71 -2.86 -0.84
H -2.71 0.71 0.32
H 1.00 2.81 0.75
N 0.97 -2.89 0.80
H -3.18 4.23 0.72
C -0.93 1.90 0.55
C -2.92 3.18 0.61
H -0.06 -3.66 2.14
H 2.68 -1.48 -2.92
Cl 0.59 -2.54 -2.84
C 0.46 1.88 0.62
C 0.44 -0.53 0.35
H -3.29 2.82 -0.35
H 2.22 0.67 0.56
C 1.85 -1.44 -2.22

Rotational constants (GHz): 0.961, 0.331, 0.303